**Tautomers, calculated (isolated molecules, 298.15 K, from a machine-learned potential, ±2 kJ/mol)**

{"tautomer_a": "CC(=O)OC(O)C(O)C[N+](=O)[O-]", "tautomer_b": "C=C(O)OC(O)C(O)C=[N+]([O-])O", "delta_h_a_to_b_kj_per_mol": 163.2, "delta_g_a_to_b_kj_per_mol": 165.7, "b_at_equilibrium": "<1"}
{"tautomer_a": "CC(=O)OC(O)C(O)C[N+](=O)[O-]", "tautomer_b": "CC(=O)OC(O)C(O)C=[N+]([O-])O", "delta_h_a_to_b_kj_per_mol": 53.6, "delta_g_a_to_b_kj_per_mol": 52.0, "b_at_equilibrium": "<1"}
{"tautomer_a": "CC(=O)OC(O)C(O)C[N+](=O)[O-]", "tautomer_b": "C=C(O)OC(O)C(O)C[N+](=O)[O-]", "delta_h_a_to_b_kj_per_mol": 116.8, "delta_g_a_to_b_kj_per_mol": 116.3, "b_at_equilibrium": "<1"}
{"tautomer_a": "CC(CCCO)C(=O)N=[N+]=[N-]", "tautomer_b": "CC(CCCO)=C(O)N=[N+]=[N-]", "delta_h_a_to_b_kj_per_mol": 59.7, "delta_g_a_to_b_kj_per_mol": 60.2, "b_at_equilibrium": "<1"}